Bond lengths and angles, computed (isolated molecules, atoms numbered as in the SMILES, hydrogens last):

CC(C)C[C@@H](C)[C@@]1(Cl)NC[C@@H]2C[C@@H](C)CC[C@@H]2N1

bond: length (Å)
C1-C2: 1.524
C2-C3: 1.525
C2-C4: 1.530
C4-C5: 1.529
C5-C6: 1.528
C5-C7: 1.538
C7-Cl8: 1.880
C7-N9: 1.429
N9-C10: 1.465
C10-C11: 1.548
C11-C12: 1.529
C12-C13: 1.530
C13-C14: 1.526
C13-C15: 1.530
C15-C16: 1.527
C16-C17: 1.524
C17-N18: 1.462
N18-C7: 1.432
C17-C11: 1.531
C1-H19: 1.089
C1-H20: 1.090
C1-H21: 1.092
C2-H22: 1.093
C3-H23: 1.090
C3-H24: 1.092
C3-H25: 1.090
C4-H26: 1.093
C4-H27: 1.094
C5-H28: 1.090
C6-H29: 1.088
C6-H30: 1.091
C6-H31: 1.090
N9-H32: 1.010
C10-H33: 1.090
C10-H34: 1.089
C11-H35: 1.094
C12-H36: 1.094
C12-H37: 1.092
C13-H38: 1.093
C14-H39: 1.090
C14-H40: 1.090
C14-H41: 1.091
C15-H42: 1.092
C15-H43: 1.094
C16-H44: 1.092
C16-H45: 1.091
C17-H46: 1.095
N18-H47: 1.008

angle: value (degrees)
C1-C2-C3: 110.2
C1-C2-C4: 112.2
C3-C2-C4: 109.1
C2-C4-C5: 115.7
C4-C5-C6: 110.6
C4-C5-C7: 111.3
C6-C5-C7: 109.9
C5-C7-Cl8: 105.2
C5-C7-N9: 111.3
C5-C7-N18: 112.4
Cl8-C7-N9: 105.4
Cl8-C7-N18: 109.6
N9-C7-N18: 112.5
C7-N9-C10: 115.1

CC(C)C[C@@H](C)[C@@]1(Cl)NC[C@H]2C[C@@H](C)CC[C@H]2N1

bond: length (Å)
C1-C2: 1.524
C2-C3: 1.524
C2-C4: 1.529
C4-C5: 1.536
C5-C6: 1.529
C5-C7: 1.529
C7-Cl8: 1.939
C7-N9: 1.446
N9-C10: 1.463
C10-C11: 1.548
C11-C12: 1.529
C12-C13: 1.523
C13-C14: 1.521
C13-C15: 1.524
C15-C16: 1.522
C16-C17: 1.521
C17-N18: 1.461
N18-C7: 1.399
C17-C11: 1.530
C1-H19: 1.090
C1-H20: 1.090
C1-H21: 1.092
C2-H22: 1.095
C3-H23: 1.089
C3-H24: 1.090
C3-H25: 1.092
C4-H26: 1.093
C4-H27: 1.096
C5-H28: 1.091
C6-H29: 1.090
C6-H30: 1.088
C6-H31: 1.088
N9-H32: 1.007
C10-H33: 1.090
C10-H34: 1.089
C11-H35: 1.094
C12-H36: 1.094
C12-H37: 1.096
C13-H38: 1.097
C14-H39: 1.090
C14-H40: 1.090
C14-H41: 1.092
C15-H42: 1.095
C15-H43: 1.092
C16-H44: 1.093
C16-H45: 1.093
C17-H46: 1.096
N18-H47: 1.009

angle: value (degrees)
C1-C2-C3: 110.2
C1-C2-C4: 109.7
C3-C2-C4: 113.2
C2-C4-C5: 114.7
C4-C5-C6: 112.0
C4-C5-C7: 112.3
C6-C5-C7: 109.1
C5-C7-Cl8: 104.0
C5-C7-N9: 113.9
C5-C7-N18: 113.1
Cl8-C7-N9: 103.5
Cl8-C7-N18: 110.6
N9-C7-N18: 111.1
C7-N9-C10: 115.4

C=C[C@H](C[C@H](C=C)C(F)(F)F)OC(F)(F)F

bond: length (Å)
C1=C2: 1.330
C2-C3: 1.494
C3-C4: 1.518
C4-C5: 1.532
C5-C6: 1.501
C6=C7: 1.331
C5-C8: 1.514
C8-F9: 1.342
C8-F10: 1.339
C8-F11: 1.334
C3-O12: 1.455
O12-C13: 1.337
C13-F14: 1.335
C13-F15: 1.342
C13-F16: 1.321
C1-H17: 1.082
C1-H18: 1.080
C2-H19: 1.084
C3-H20: 1.091
C4-H21: 1.091
C4-H22: 1.090
C5-H23: 1.091
C6-H24: 1.084
C7-H25: 1.081
C7-H26: 1.080

angle: value (degrees)
C1-C2-C3: 123.0
C2-C3-C4: 111.6
C2-C3-O12: 110.0
C4-C3-O12: 105.3
C3-C4-C5: 112.5
C4-C5-C6: 111.6
C4-C5-C8: 109.7
C6-C5-C8: 110.2
C5-C6-C7: 123.8
C5-C8-F9: 111.8
C5-C8-F10: 111.6
C5-C8-F11: 111.8
F9-C8-F10: 107.0
F9-C8-F11: 107.3

CN(/C=C/Oc1ccccc1)CCO

bond: length (Å)
C1-N2: 1.448
N2-C3: 1.397
C3=C4: 1.336
C4-O5: 1.380
O5-C6: 1.369
C6:C7: 1.393
C7:C8: 1.386
C8:C9: 1.394
C9:C10: 1.387
C10:C11: 1.394
N2-C12: 1.464
C12-C13: 1.517
C13-O14: 1.412
C11:C6: 1.390
C1-H15: 1.087
C1-H16: 1.089
C1-H17: 1.098
C3-H18: 1.082
C4-H19: 1.081
C7-H20: 1.080
C8-H21: 1.081
C9-H22: 1.080
C10-H23: 1.081
C11-H24: 1.080
C12-H25: 1.097
C12-H26: 1.089
C13-H27: 1.094
C13-H28: 1.089
O14-H29: 0.963

angle: value (degrees)
C1-N2-C3: 114.9
C1-N2-C12: 114.1
C3-N2-C12: 113.9
N2-C3-C4: 126.2
C3-C4-O5: 118.6
C4-O5-C6: 116.8
O5-C6-C7: 116.0
O5-C6-C11: 123.5
C7-C6-C11: 120.6
C6-C7-C8: 119.6
C7-C8-C9: 120.5
C8-C9-C10: 119.4
C9-C10-C11: 120.8
C10-C11-C6: 119.2

CC[C@@]12CC[C@@H](/C=N/O)[C@@]1(Br)O[C@@H]2N

bond: length (Å)
C1-C2: 1.525
C2-C3: 1.548
C3-C4: 1.524
C4-C5: 1.587
C5-C6: 1.580
C6-C7: 1.501
C7=N8: 1.271
N8-O9: 1.403
C6-C10: 1.521
C10-Br11: 2.130
C10-O12: 1.364
O12-C13: 1.590
C13-N14: 1.383
C10-C3: 1.493
C13-C3: 1.561
C1-H15: 1.089
C1-H16: 1.090
C1-H17: 1.089
C2-H18: 1.087
C2-H19: 1.091
C4-H20: 1.088
C4-H21: 1.085
C5-H22: 1.086
C5-H23: 1.087
C6-H24: 1.088
C7-H25: 1.088
O9-H26: 0.960
C13-H27: 1.085
N14-H28: 1.008
N14-H29: 1.009

angle: value (degrees)
C1-C2-C3: 110.2
C2-C3-C4: 107.4
C2-C3-C10: 113.2
C2-C3-C13: 104.2
C4-C3-C10: 102.3
C4-C3-C13: 141.8
C10-C3-C13: 84.1
C3-C4-C5: 99.3
C4-C5-C6: 110.0
C5-C6-C7: 116.9
C5-C6-C10: 98.0
C7-C6-C10: 113.3
C6-C7-N8: 120.9
C7-N8-O9: 110.6

CC[C@@]12CC[C@H](/C=N/O)[C@@]1(Br)O[C@H]2N

bond: length (Å)
C1-C2: 1.528
C2-C3: 1.545
C3-C4: 1.527
C4-C5: 1.584
C5-C6: 1.583
C6-C7: 1.488
C7=N8: 1.274
N8-O9: 1.400
C6-C10: 1.513
C10-Br11: 2.084
C10-O12: 1.380
O12-C13: 1.538
C13-N14: 1.396
C10-C3: 1.502
C13-C3: 1.564
C1-H15: 1.089
C1-H16: 1.089
C1-H17: 1.087
C2-H18: 1.089
C2-H19: 1.091
C4-H20: 1.087
C4-H21: 1.085
C5-H22: 1.089
C5-H23: 1.088
C6-H24: 1.090
C7-H25: 1.085
O9-H26: 0.959
C13-H27: 1.085
N14-H28: 1.008
N14-H29: 1.008

angle: value (degrees)
C1-C2-C3: 112.1
C2-C3-C4: 107.7
C2-C3-C10: 112.0
C2-C3-C13: 107.8
C4-C3-C10: 102.1
C4-C3-C13: 139.6
C10-C3-C13: 81.9
C3-C4-C5: 99.5
C4-C5-C6: 109.7
C5-C6-C7: 114.0
C5-C6-C10: 97.5
C7-C6-C10: 120.2
C6-C7-N8: 117.8
C7-N8-O9: 110.6